## Enthalpies of isomers (calculated, isolated molecules, 298.15 K)

### C11H12FN (±1 kJ/mol)

isomer: ΔH relative to the lowest isomer listed (kJ/mol)
Nc1ccc(/C=C/[C@@H]2C[C@H]2F)cc1: 0
Nc1ccc(/C=C/[C@@H]2C[C@@H]2F)cc1: 0
Nc1ccc(/C=C\[C@@H]2C[C@H]2F)cc1: 4
Nc1ccc(/C=C\[C@@H]2C[C@@H]2F)cc1: 7

### C13H16O3 (±1.1 kJ/mol)

O=C(/C=C/Cc1ccccc1)OCCCO: 0
O=C(/C=C\Cc1ccccc1)OCCCO: 4

### C16H24N2O2 (±1.3 kJ/mol)

C[C@@H]([C@@H]1CCCC[C@H](O)C1)[C@@H]1CCOc2nnccc21: 0
C[C@@H]([C@H]1CCCC[C@@H](O)C1)[C@@H]1CCOc2nnccc21: 2
C[C@@H]([C@@H]1CCCC[C@@H](O)C1)[C@@H]1CCOc2nnccc21: 3
C[C@@H]([C@@H]1CCCC[C@H](O)C1)[C@H]1CCOc2nnccc21: 4

### C3H7BO3S (±0.8 kJ/mol)

OB(O)/C=C\[C@@H](O)S: 0
OB(O)/C=C/[C@@H](O)S: 5

### C18H23NO3S2 (±1.4 kJ/mol)

CCOc1csc(COC[C@@H]2C[C@]3(C#N)CSCC[C@]3(C=O)C2)c1: 0
CCOc1csc(COC[C@@H]2C[C@@]3(C#N)CSCC[C@@]3(C=O)C2)c1: 6
CCOc1csc(COC[C@@H]2C[C@]3(C#N)CSCC[C@@]3(C=O)C2)c1: 11
CCOc1csc(COC[C@@H]2C[C@@]3(C#N)CSCC[C@]3(C=O)C2)c1: 13

### C10H9NS (±0.9 kJ/mol)

N#Cc1ccc(/C=C/CS)cc1: 0
N#Cc1ccc(/C=C\CS)cc1: 9

### C7H5N3O2 (±0.9 kJ/mol)

N#CC[C@@H]1C(=O)NC(=O)[C@H]1C#N: 0
N#CC[C@@H]1C(=O)NC(=O)[C@@H]1C#N: 5

### C3H5BrN4 (±1.5 kJ/mol)

BrCCc1nn[nH]n1: 0
CCn1nnc(Br)n1: 27